## Conformers of CC(=O)NCOC(=O)[C@@H](N)C#N (calculated, isolated molecules, atoms numbered as in the SMILES, hydrogens last, ±0.1 kcal/mol)

conformer  shape                                                                                      relative energy (kcal/mol)
1          C1-C2-N4-C5 -177°; C2-N4-C5-O6 88°; N4-C5-O6-C7 69°; C5-O6-C7-O8 -3°; O6-C7-C9-N10 156°    0.00
2          C1-C2-N4-C5 174°; C2-N4-C5-O6 -86°; N4-C5-O6-C7 -177°; C5-O6-C7-O8 -2°; O6-C7-C9-N10 159°  2.10
3          C1-C2-N4-C5 -174°; C2-N4-C5-O6 87°; N4-C5-O6-C7 68°; C5-O6-C7-O8 0°; O6-C7-C9-N10 37°      2.15
4          C1-C2-N4-C5 173°; C2-N4-C5-O6 -83°; N4-C5-O6-C7 177°; C5-O6-C7-O8 0°; O6-C7-C9-N10 177°    2.17
5          C1-C2-N4-C5 175°; C2-N4-C5-O6 -86°; N4-C5-O6-C7 -68°; C5-O6-C7-O8 0°; O6-C7-C9-N10 19°     2.32